# Computed tautomers (isolated molecules, 298.15 K, from a machine-learned potential, ±0.3 kcal/mol)

tautomer A: tautomer B, ΔH (A to B) (kcal/mol), ΔG (A to B) (kcal/mol)
CN=c1[nH]nc(OC)o1: CNc1nnc(OC)o1, -6.7, -6.3
C#CCOC(S)=CC#CC: C#CCOC(=S)CC#CC, -7.4, -7.3
NNc1cnn[nH]1: NNc1c[nH]nn1, -1.0, -1.0
NNc1cn[nH]n1: NNc1c[nH]nn1, 4.3, 4.3
NN=c1cn[nH][nH]1: NNc1c[nH]nn1, -14.0, -14.4
N=NC1=CNNN1: NNc1c[nH]nn1, -43.7, -44.1
CCc1ccc(=S)[nH]n1: CCc1ccc(S)nn1, 5.1, 4.7